Calculated bond lengths and angles of CN[C@H]1c2cc(OC(F)(F)F)ccc2O[C@@H](Cl)[C@@H]1S (gas phase, atoms numbered as in the SMILES, hydrogens last):

bond	length (Å)
C1-N2	1.453
N2-C3	1.453
C3-C4	1.509
C4:C5	1.393
C5:C6	1.381
C6-O7	1.393
O7-C8	1.343
C8-F9	1.335
C8-F10	1.319
C8-F11	1.335
C6:C12	1.391
C12:C13	1.386
C13:C14	1.389
C14-O15	1.378
O15-C16	1.383
C16-Cl17	1.821
C16-C18	1.519
C18-S19	1.819
C18-C3	1.545
C14:C4	1.390

angle	value (degrees)
C1-N2-C3	114.5
N2-C3-C4	109.3
N2-C3-C18	116.9
C4-C3-C18	109.5
C3-C4-C5	119.6
C3-C4-C14	122.3
C5-C4-C14	118.2
C4-C5-C6	120.7
C5-C6-O7	114.1
C5-C6-C12	121.1
O7-C6-C12	124.8
C6-O7-C8	120.5
O7-C8-F9	112.8
O7-C8-F10	107.4